Reaction energies, calculated (gas phase, 298.15 K, ±3 kJ/mol)

reaction: heat of reaction (kJ/mol) | Gibbs energy of reaction (kJ/mol)
- O=C(c1ccco1)C1CC1 + ClCl → O=C(c1occc1Cl)C1CC1 + Cl: -102.4 | -99.9
- O=C(c1ccco1)C1CC1 + ClCl → O=C(c1ccco1)C1CC1Cl + Cl: -115.3 | -112.8
- O=C(c1ccco1)C1CC1 + C#N → N#CC(O)(c1ccco1)C1CC1: -16.1 | 30.8
- O=C(c1ccco1)C1CC1 + O[N+](=O)[O-] → O=C(c1cc([N+](=O)[O-])co1)C1CC1 + O: -107.3 | -101.5
- O=C(c1ccco1)C1CC1 + [H][H] → OC(c1ccco1)C1CC1: -38.6 | -2.9
- O=C(c1ccco1)C1CC1 + ClCl → O=C(c1ccc(Cl)o1)C1CC1 + Cl: -110.9 | -109.1
- O=C(c1ccco1)C1CC1 + [H][H] → CC(C)C(=O)c1ccco1: -145.5 | -112.8
- O=C(c1ccco1)C1CC1 + NO → ON=C(c1ccco1)C1CC1 + O: -31.4 | -24.3
- C=Cc1cscc1C(C)(C)C + C → C=Cc1cscc1C(C)C + CC: 10.6 | 3.5
- C=Cc1cscc1C(C)(C)C + [H][H] → CCc1cscc1C(C)(C)C: -115.8 | -79.7
- C=Cc1cscc1C(C)(C)C + ClCl → C=Cc1c(C(C)(C)C)csc1Cl + Cl: -103.7 | -101.9
- C=Cc1cscc1C(C)(C)C + O[N+](=O)[O-] → C=Cc1csc([N+](=O)[O-])c1C(C)(C)C + O: -76.8 | -71.3
- C=Cc1cscc1C(C)(C)C + Br → CC(Br)c1cscc1C(C)(C)C: -68.0 | -21.9
- C=Cc1cscc1C(C)(C)C + Br → CC(C)(C)c1cscc1CCBr: -63.5 | -18.0
- C=Cc1cscc1C(C)(C)C + ClCl → C=Cc1cscc1C(C)(C)CCl + Cl: -119.7 | -117.0
- C=Cc1cscc1C(C)(C)C + C=CC=C → CC(C)(C)c1cscc1C1CC=CCC1: -156.3 | -93.7